Geometry (computed, gas phase, Å, at the energy minimum):

CCO[C@@H]1CCS[C@H](C(=O)NC2CCCCC2)C1, C14H25NO2S

Rotational constants (GHz): 0.625, 0.170, 0.149

43
CCO[C@@H]1CCS[C@H](C(=O)NC2CCCCC2)C1
C -0.984 0.381 -1.617
H 3.492 -2.375 4.113
C 3.184 -0.234 4.109
O 2.073 0.425 -1.215
C -2.053 0.329 -2.714
C -4.459 2.954 -1.832
H 3.969 -0.033 4.839
C 0.063 -0.723 -1.758
H 0.537 -1.647 0.576
C -2.388 -2.029 -1.886
H -2.610 2.825 -2.940
H 4.043 1.048 2.612
H -5.093 2.801 -2.703
C 3.455 -1.555 3.396
H -2.809 -3.005 -2.120
H -3.455 -1.064 -3.492
C 2.396 -1.840 2.336
H -1.674 0.841 -3.608
N 1.271 -0.992 0.358
C 2.293 -0.690 1.345
H -1.477 0.284 -0.646
H 2.620 -2.766 1.805
H 3.237 -0.589 0.804
C 1.243 -0.392 -0.847
H 1.423 -1.972 2.824
H -4.930 2.479 -0.974
S -0.664 -2.360 -1.417
C -2.445 -1.098 -3.084
H 0.472 -0.713 -2.768
H -0.466 1.340 -1.637
C 3.079 0.914 3.110
H -4.382 4.023 -1.638
C -3.089 2.365 -2.067
H 2.245 -0.312 4.665
H 4.437 -1.509 2.915
H -2.444 2.545 -1.202
H -1.782 -1.478 -3.862
O -3.244 0.975 -2.293
H -2.939 -1.612 -1.044
C 2.009 0.627 2.062
H 1.956 1.427 1.324
H 1.030 0.553 2.545
H 2.857 1.849 3.625

NC(=O)[C@@H](Br)CC=O, C4H6BrNO2

Rotational constants (GHz): 2.033, 0.941, 0.736

14
NC(=O)[C@@H](Br)CC=O
H -2.067 -2.240 -0.120
C -0.862 -0.668 0.882
C -1.066 -1.777 -0.118
H -0.802 -1.121 1.874
C 0.238 0.927 -0.700
Br 0.803 1.333 2.047
N 1.385 1.470 -1.179
H -1.732 -0.012 0.871
H 2.188 1.550 -0.583
H 1.258 -0.544 0.502
H 1.299 2.114 -1.944
C 0.395 0.109 0.579
O -0.200 -2.173 -0.859
O -0.837 1.032 -1.252

C1CC[C@@H]2CCCCC[C@@]23CCC[C@H]3CC1, C16H28

Rotational constants (GHz): 0.680, 0.529, 0.359

44
C1CC[C@@H]2CCCCC[C@@]23CCC[C@H]3CC1
C -0.170 -0.329 -1.715
H 1.191 2.475 1.974
H -1.540 -0.714 1.961
H 0.594 -0.308 2.913
C -0.919 2.268 2.097
H 0.545 -1.956 -2.849
H 1.038 -1.040 0.523
H 0.595 2.651 -2.293
C -0.670 -2.609 1.420
C -0.990 -1.149 1.124
H -0.143 -2.698 2.374
C 0.081 0.542 -0.438
H -2.008 0.892 -0.109
H -1.316 1.898 -1.346
H -1.246 -0.486 -1.830
H 1.226 -3.070 0.471
H -1.611 -3.153 1.538
H -1.138 3.146 2.708
H 2.205 0.587 -0.744
H -0.254 3.338 0.365
H 1.530 -1.666 -1.447
C 1.158 1.718 -2.258
H -1.671 -1.126 0.273
H -1.990 3.232 0.509
C 1.368 1.289 -0.810
H 0.646 1.895 3.520
H -1.294 -2.813 -1.212
C 0.268 -0.324 0.812
C -1.069 2.658 0.631
H 1.947 0.303 2.011
H -0.481 0.944 -3.482
H 1.593 2.122 -0.146
H -1.666 1.515 2.363
H 2.096 1.893 -2.782
C 0.486 1.786 2.445
C 0.165 -3.283 0.325
H 0.971 -0.025 -3.549
C -1.127 1.493 -0.348
C 0.489 -1.720 -1.784
C -0.209 -2.927 -1.122
H 0.046 -3.794 -1.734
C 0.857 0.343 2.074
C 0.345 0.566 -2.880
H 0.067 -4.364 0.450

COC(=O)c1cc(C(C)(C)C)c(/N=C\c2ccccc2)cc1S, C19H21NO2S

Rotational constants (GHz): 0.304, 0.176, 0.135

44
COC(=O)c1cc(C(C)(C)C)c(/N=C\c2ccccc2)cc1S
C 1.622 -0.553 -1.984
H -5.074 -2.876 0.862
C 2.527 -1.273 -4.102
H 1.039 -0.769 -1.101
H -5.751 -1.452 1.667
H 3.734 0.165 -5.145
H -1.651 -0.721 1.966
C 3.142 -0.037 -4.264
H 0.075 -1.497 3.038
C 2.226 0.699 -2.144
C -2.357 -0.041 0.091
S -3.095 1.019 -2.440
C -0.161 0.514 1.078
H -0.654 -0.062 3.778
H 1.526 2.455 2.077
H 1.941 -1.253 1.361
H 2.637 0.335 1.010
H -4.797 -2.631 2.610
H -4.122 0.272 -2.015
H 1.309 -2.495 -2.823
C 0.268 -0.475 3.367
C -3.633 -0.768 0.268
H 0.195 2.223 3.215
C -1.393 -0.123 1.109
C -0.835 1.383 -1.095
C 2.140 1.796 -1.159
C -4.914 -2.144 1.649
H 1.825 1.693 3.646
O -4.561 -0.792 -0.515
H 2.637 -2.036 -4.859
C 0.115 1.268 -0.086
C 2.133 -0.259 1.769
H 3.489 1.895 -3.399
H 2.813 -0.367 2.615
H -0.593 1.989 -1.959
C 0.826 0.394 2.239
H 2.945 2.526 -1.240
C 3.001 0.936 -3.283
C 1.777 -1.530 -2.957
C -2.071 0.742 -1.040
O -3.689 -1.437 1.432
H 1.002 -0.517 4.171
N 1.292 2.021 -0.233
C 1.113 1.783 2.824

CCCC(=N)OCSC, C6H13NOS

Rotational constants (GHz): 2.050, 0.779, 0.643

22
CCCC(=N)OCSC
H -1.325 2.626 -0.851
H 0.840 1.390 -1.053
H -0.372 -1.462 1.802
H 1.082 1.276 1.885
C 1.089 0.725 2.821
O 0.764 -0.867 0.186
H 0.863 -2.621 1.290
H 0.077 0.634 3.212
H 1.704 1.254 3.545
S 1.825 -0.902 2.588
C -0.003 1.130 -1.693
H -0.734 -0.639 -2.704
H -1.442 1.048 -0.075
H -1.593 -2.233 -1.347
H 0.131 1.670 -2.631
H 1.008 -0.627 -2.432
C 0.646 -1.563 1.430
C -0.141 -1.207 -0.756
C -1.307 1.552 -1.032
N -0.995 -2.120 -0.535
H -2.162 1.304 -1.661
C 0.044 -0.369 -1.990